**Effects of one substituent, computed (gas phase, 298.15 K, machine-learned potential, ±0.5 kcal/mol)**

**Bond dissociation enthalpy**

{"substituent": "hydroxymethyl", "molecule": "OCN1CCN(Br)CC1", "product": "OCN1[CH]CN(Br)CC1 + [H]", "bond_dissociation_enthalpy_kcal_per_mol": 92.7}
{"substituent": "ethyl", "molecule": "CCN1CCN(Br)CC1", "product": "CCN1[CH]CN(Br)CC1 + [H]", "bond_dissociation_enthalpy_kcal_per_mol": 92.9}
{"substituent": "benzyl", "molecule": "BrN1CCN(Cc2ccccc2)CC1", "product": "BrN1C[CH]N(Cc2ccccc2)CC1 + [H]", "bond_dissociation_enthalpy_kcal_per_mol": 93.1}
{"substituent": "carbamoyl", "molecule": "NC(=O)N1CCN(Br)CC1", "product": "NC(=O)N1[CH]CN(Br)CC1 + [H]", "bond_dissociation_enthalpy_kcal_per_mol": 93.2}
{"substituent": "mercapto", "molecule": "SN1CCN(Br)CC1", "product": "SN1[CH]CN(Br)CC1 + [H]", "bond_dissociation_enthalpy_kcal_per_mol": 93.6}
{"substituent": "methylthio", "molecule": "CSN1CCN(Br)CC1", "product": "CSN1[CH]CN(Br)CC1 + [H]", "bond_dissociation_enthalpy_kcal_per_mol": 93.8}
{"substituent": "acetoxy", "molecule": "CC(=O)ON1CCN(Br)CC1", "product": "CC(=O)ON1[CH]CN(Br)CC1 + [H]", "bond_dissociation_enthalpy_kcal_per_mol": 94.4}
{"substituent": "methoxycarbonyl", "molecule": "COC(=O)N1CCN(Br)CC1", "product": "COC(=O)N1[CH]CN(Br)CC1 + [H]", "bond_dissociation_enthalpy_kcal_per_mol": 94.6}
{"substituent": "carboxy", "molecule": "O=C(O)N1CCN(Br)CC1", "product": "O=C(O)N1[CH]CN(Br)CC1 + [H]", "bond_dissociation_enthalpy_kcal_per_mol": 95.1}
{"substituent": "trifluoromethyl", "molecule": "FC(F)(F)N1CCN(Br)CC1", "product": "FC(F)(F)N1[CH]CN(Br)CC1 + [H]", "bond_dissociation_enthalpy_kcal_per_mol": 95.2}
{"substituent": "cyano", "molecule": "N#CN1CCN(Br)CC1", "product": "N#CN1[CH]CN(Br)CC1 + [H]", "bond_dissociation_enthalpy_kcal_per_mol": 95.7}
{"substituent": "hydroxy", "molecule": "ON1CCN(Br)CC1", "product": "ON1[CH]CN(Br)CC1 + [H]", "bond_dissociation_enthalpy_kcal_per_mol": 96.0}

{"substituent": "2-furyl", "molecule": "O=CCC#Cc1ccco1", "product": "O=C[CH]C#Cc1ccco1 + [H]", "bond_dissociation_enthalpy_kcal_per_mol": 78.6}
{"substituent": "methyl", "molecule": "CC#CCC=O", "product": "CC#C[CH]C=O + [H]", "bond_dissociation_enthalpy_kcal_per_mol": 81.8}
{"substituent": "aminomethyl", "molecule": "NCC#CCC=O", "product": "NCC#C[CH]C=O + [H]", "bond_dissociation_enthalpy_kcal_per_mol": 81.9}
{"substituent": "2-oxopropyl", "molecule": "CC(=O)CC#CCC=O", "product": "CC(=O)CC#C[CH]C=O + [H]", "bond_dissociation_enthalpy_kcal_per_mol": 82.3}
{"substituent": "chloromethyl", "molecule": "O=CCC#CCCl", "product": "O=C[CH]C#CCCl + [H]", "bond_dissociation_enthalpy_kcal_per_mol": 82.9}
{"substituent": "H", "molecule": "C#CCC=O", "product": "C#C[CH]C=O + [H]", "bond_dissociation_enthalpy_kcal_per_mol": 83.1}
{"substituent": "cyanomethyl", "molecule": "N#CCC#CCC=O", "product": "N#CCC#C[CH]C=O + [H]", "bond_dissociation_enthalpy_kcal_per_mol": 83.4}
{"substituent": "carboxymethyl", "molecule": "O=CCC#CCC(=O)O", "product": "O=C[CH]C#CCC(=O)O + [H]", "bond_dissociation_enthalpy_kcal_per_mol": 83.9}

**Exchange of chlorine for hydroxyl with O**

{"substituent": "mercapto", "molecule": "CS(=O)(=O)CC(S)Cl", "product": "CS(=O)(=O)CC(O)S + Cl", "reaction_enthalpy_kcal_per_mol": -0.5}
{"substituent": "4-(trifluoromethyl)phenyl", "molecule": "CS(=O)(=O)CC(Cl)c1ccc(C(F)(F)F)cc1", "product": "CS(=O)(=O)CC(O)c1ccc(C(F)(F)F)cc1 + Cl", "reaction_enthalpy_kcal_per_mol": 1.7}
{"substituent": "methyl", "molecule": "CC(Cl)CS(C)(=O)=O", "product": "CC(O)CS(C)(=O)=O + Cl", "reaction_enthalpy_kcal_per_mol": 2.0}
{"substituent": "isopropenyl", "molecule": "C=C(C)C(Cl)CS(C)(=O)=O", "product": "C=C(C)C(O)CS(C)(=O)=O + Cl", "reaction_enthalpy_kcal_per_mol": 2.2}
{"substituent": "phenyl", "molecule": "CS(=O)(=O)CC(Cl)c1ccccc1", "product": "CS(=O)(=O)CC(O)c1ccccc1 + Cl", "reaction_enthalpy_kcal_per_mol": 2.5}
{"substituent": "H", "molecule": "CS(=O)(=O)CCCl", "product": "CS(=O)(=O)CCO + Cl", "reaction_enthalpy_kcal_per_mol": 3.2}
{"substituent": "dimethylphosphino", "molecule": "CP(C)C(Cl)CS(C)(=O)=O", "product": "CP(C)C(O)CS(C)(=O)=O + Cl", "reaction_enthalpy_kcal_per_mol": 3.2}